**Calculated bonds broken and formed (isolated molecules, 298.15 K, bond dissociation enthalpies in kJ/mol, ±2 kJ/mol)**

C#CCC(=C)C=CC=C + BrBr -> C#CCC(=C)Br + C=CC=CBr; broken C-C in C#CCC(=C)C=CC=C 487.0, Br-Br in BrBr 192.5; formed C-Br in C#CCC(=C)Br 334.0, C-Br in C=CC=CBr 339.7; ΔH 679.5 - 673.7 = 5.8 kJ/mol

Fc1nn[nH]n1 + C -> Cn1nnc(F)n1 + [H][H]; broken N-H in Fc1nn[nH]n1 459.4, C-H in C 438.0; formed N-C in Cn1nnc(F)n1 413.7, H-H in [H][H] 435.4; ΔH 897.4 - 849.1 = 48.3 kJ/mol

COC1CC(NC(C)=O)C(=O)O1 + Cl -> CCl + COC1CC(NC=O)C(=O)O1; broken C-C in COC1CC(NC(C)=O)C(=O)O1 374.7, Cl-H in Cl 431.1; formed C-Cl in CCl 349.7, C-H in COC1CC(NC=O)C(=O)O1 397.7; ΔH 805.8 - 747.4 = 58.4 kJ/mol